Electron affinities of radicals, computed (gas phase, 298.15 K, machine-learned potential, ±0.5 kcal/mol)

radical: anion; electron affinity (kcal/mol)
- COC(=O)[C](N)C(N)=O: COC(=O)[C-](N)C(N)=O; 38.2
- CN=NCc1ccc([NH])cc1: CN=NCc1ccc([NH-])cc1; 40.7
- Oc1cccc([N]CCc2ccccc2)c1: Oc1cccc([N-]CCc2ccccc2)c1; 42.2
- COC(=O)C([NH])C(N)=O: COC(=O)C([NH-])C(N)=O; 42.7
- CCN1CC[C](S(C)(=O)=O)CC1: CCN1CC[C-](S(C)(=O)=O)CC1; 43.2
- OCC1[N]C1C(F)F: OCC1[N-]C1C(F)F; 49.0
- [O]c1cccc(NCCc2ccccc2)c1: [O-]c1cccc(NCCc2ccccc2)c1; 52.2
- [O]Cc1ccc(CO)cn1: [O-]Cc1ccc(CO)cn1; 52.8
- [CH2]S(=O)(=O)C1CCN(CC)CC1: [CH2-]S(=O)(=O)C1CCN(CC)CC1; 52.9
- [CH2]C(=O)Nc1ccc(C(=O)OC)nc1: [CH2-]C(=O)Nc1ccc(C(=O)OC)nc1; 54.6
- [O]Cc1ccc(CO)nc1: [O-]Cc1ccc(CO)nc1; 58.0
- C#Cc1nc(C(N)=O)cc(C(F)(F)F)c1C=N[O]: C#Cc1nc(C(N)=O)cc(C(F)(F)F)c1C=N[O-]; 61.5
- [O]CC1NC1C(F)F: [O-]CC1NC1C(F)F; 61.7
- COC(=O)C1=Cc2cccc(C(C)(C)C)c2[N]1: COC(=O)c1cc2cccc(C(C)(C)C)c2[n-]1; 67.1
- [CH2]S(=O)(=O)c1coc([N+](=O)[O-])n1: [CH2-]S(=O)(=O)c1coc([N+](=O)[O-])n1; 69.2
- COC(=O)c1ccc([N]C(C)=O)cn1: COC(=O)c1ccc([N-]C(C)=O)cn1; 74.5
- COC(=O)C(N)C([NH])=O: COC(=O)C(N)C([NH-])=O; 77.3
- [C]#Cc1nc(C(N)=O)cc(C(F)(F)F)c1C=NO: [C-]#Cc1nc(C(N)=O)cc(C(F)(F)F)c1C=NO; 94.0
- [C]#CC1=CC(=O)OC1=O: [C-]#CC1=CC(=O)OC1=O; 99.6